## Geometry, calculated (gas phase, Å, at the energy minimum)

### CCO[C@]1(N)SCNC[C@@]1(C)CCO, C9H20N2O2S

34
C9H20N2O2S
H -0.251 -2.226 0.557
H 2.914 -1.914 -1.700
H -2.234 0.294 2.317
H -2.487 0.748 -0.317
H 1.711 -1.667 -2.974
H 0.870 2.314 -0.781
H -1.223 -0.002 -2.243
H 1.395 1.984 3.388
O 0.948 -0.420 -0.806
O -1.165 -2.001 -1.752
C -1.786 -0.737 -1.656
C -1.347 0.777 1.903
H -0.169 0.220 3.479
C -2.008 -0.233 -0.232
H -1.341 -1.874 1.887
H 3.297 -0.900 -3.097
C -0.479 -1.501 1.330
H 2.779 0.501 -1.093
H -2.761 -0.839 -2.131
H 0.374 -1.447 2.003
N 0.057 1.803 -0.471
C 0.729 1.777 2.554
H -1.657 1.734 1.481
H -0.252 -1.849 -1.484
H 1.592 0.756 -2.382
H 0.422 2.714 2.095
H -2.742 -0.888 0.246
C 2.508 -1.191 -2.404
H -0.595 1.697 -1.237
C 0.417 0.539 0.107
N -0.434 1.067 2.994
C -0.820 -0.123 0.756
C 1.987 0.023 -1.674
S 1.753 0.861 1.338

Rotational constants (GHz): 0.821, 0.572, 0.416

### CC(=O)Nc1cccc(/C=C/CN(C)C)c1, C13H18N2O

34
C13H18N2O
C 2.005 -3.124 -1.351
H 0.558 1.594 4.489
H 0.023 3.586 3.141
C -0.016 2.600 2.695
N -0.675 3.639 0.646
H -0.541 -4.551 -2.948
H -0.204 -3.706 -0.018
H -0.610 4.485 1.184
H 2.729 -3.265 -2.151
H 2.165 -2.145 -0.905
C -0.376 2.458 1.350
C 0.232 0.214 2.876
C -0.305 -1.594 -0.334
C 0.460 -4.501 -2.523
H -0.007 -2.099 1.665
H -0.723 1.106 -0.260
H -1.314 -3.193 -1.297
C -1.244 5.222 -1.096
C -0.119 0.063 1.535
H -2.156 5.272 -1.684
O -1.160 2.865 -1.448
N 0.661 -3.209 -1.894
H 0.469 -0.660 3.468
H -0.415 5.514 -1.738
H 0.578 -5.335 -1.812
H -1.308 5.920 -0.264
H -0.416 -0.816 -1.081
C 0.284 1.480 3.451
H 1.183 -4.633 -3.326
C -0.335 -2.995 -0.853
C -1.033 3.789 -0.668
H 2.186 -3.889 -0.579
C -0.146 -1.287 0.957
C -0.432 1.195 0.772

Rotational constants (GHz): 0.771, 0.234, 0.188